## Computed deprotonation enthalpies (isolated molecules, 298.15 K, ±0.5 kcal/mol)

### CC(=O)CNC(=O)CS

| ion formed | atom | deprotonation enthalpy (kcal/mol) |
| --- | --- | --- |
| CC(=O)CNC(=O)C[S-] | S | 335.2 |
| CC(=O)C[N-]C(=O)CS | N | 344.2 |
| CC(=O)[CH-]NC(=O)CS | C | 349.1 |
| [CH2-]C(=O)CNC(=O)CS | C | 354.6 |
| CC(=O)CNC(=O)[CH-]S | C | 356.6 |

### CC(=O)CNC(=O)C[N+](=O)[O-]

| ion formed | atom | deprotonation enthalpy (kcal/mol) |
| --- | --- | --- |
| CC(=O)CNC(=O)[CH-][N+](=O)[O-] | C | 326.5 |
| CC(=O)C[N-]C(=O)C[N+](=O)[O-] | N | 337.6 |
| CC(=O)[CH-]NC(=O)C[N+](=O)[O-] | C | 345.0 |
| [CH2-]C(=O)CNC(=O)C[N+](=O)[O-] | C | 348.7 |

### CC(=O)NCC(=O)NCC#N

| ion formed | atom | deprotonation enthalpy (kcal/mol) |
| --- | --- | --- |
| CC(=O)NCC(=O)[N-]CC#N | N | 336.6 |
| CC(=O)[N-]CC(=O)NCC#N | N | 340.3 |
| CC(=O)NCC(=O)N[CH-]C#N | C | 354.4 |
| CC(=O)N[CH-]C(=O)NCC#N | C | 355.6 |
| [CH2-]C(=O)NCC(=O)NCC#N | C | 356.7 |

### CC(=O)NCC(=O)NCC(=O)O

| ion formed | atom | deprotonation enthalpy (kcal/mol) |
| --- | --- | --- |
| CC(=O)NCC(=O)NCC(=O)[O-] | O | 328.1 |
| CC(=O)NCC(=O)[N-]CC(=O)O | N | 330.3 |
| CC(=O)N[CH-]C(=O)NCC(=O)O | C | 345.6 |
| CC(=O)[N-]CC(=O)NCC(=O)O | N | 346.8 |
| [CH2-]C(=O)NCC(=O)NCC(=O)O | C | 350.5 |
| CC(=O)NCC(=O)N[CH-]C(=O)O | C | 352.0 |

### CC(=O)NCC(=O)NCC(F)(F)F

| ion formed | atom | deprotonation enthalpy (kcal/mol) |
| --- | --- | --- |
| CC(=O)NCC(=O)[N-]CC(F)(F)F | N | 338.8 |
| CC(=O)[N-]CC(=O)NCC(F)(F)F | N | 342.4 |
| CC(=O)N[CH-]C(=O)NCC(F)(F)F | C | 357.6 |
| [CH2-]C(=O)NCC(=O)NCC(F)(F)F | C | 359.5 |

### CC(=O)NCC(=O)NCC(N)=O

| ion formed | atom | deprotonation enthalpy (kcal/mol) |
| --- | --- | --- |
| CC(=O)[N-]CC(=O)NCC(N)=O | N | 336.5 |
| CC(=O)NCC(=O)[N-]CC(N)=O | N | 338.3 |
| CC(=O)NCC(=O)NCC([NH-])=O | N | 343.5 |
| [CH2-]C(=O)NCC(=O)NCC(N)=O | C | 352.5 |
| CC(=O)N[CH-]C(=O)NCC(N)=O | C | 354.3 |
| CC(=O)NCC(=O)N[CH-]C(N)=O | C | 357.4 |

### CC(=O)NCC(=O)NCC1CC1

| ion formed | atom | deprotonation enthalpy (kcal/mol) |
| --- | --- | --- |
| CC(=O)[N-]CC(=O)NCC1CC1 | N | 345.9 |
| CC(=O)NCC(=O)[N-]CC1CC1 | N | 349.1 |
| [CH2-]C(=O)NCC(=O)NCC1CC1 | C | 362.9 |
| CC(=O)N[CH-]C(=O)NCC1CC1 | C | 364.5 |

### CC(=O)NCC(=O)NCCc1ccccc1

| ion formed | atom | deprotonation enthalpy (kcal/mol) |
| --- | --- | --- |
| CC(=O)[N-]CC(=O)NCCc1ccccc1 | N | 345.8 |
| CC(=O)NCC(=O)[N-]CCc1ccccc1 | N | 348.6 |
| [CH2-]C(=O)NCC(=O)NCCc1ccccc1 | C | 362.5 |
| CC(=O)N[CH-]C(=O)NCCc1ccccc1 | C | 363.9 |

### CC(=O)NCC(=O)NCF

| ion formed | atom | deprotonation enthalpy (kcal/mol) |
| --- | --- | --- |
| CC(=O)NCC(=O)[N-]CF | N | 342.9 |
| CC(=O)[N-]CC(=O)NCF | N | 343.2 |
| CC(=O)N[CH-]C(=O)NCF | C | 359.1 |
| [CH2-]C(=O)NCC(=O)NCF | C | 360.5 |

### CC(=O)NCC(=O)NCO

| ion formed | atom | deprotonation enthalpy (kcal/mol) |
| --- | --- | --- |
| CC(=O)NCC(=O)[N-]CO | N | 343.0 |
| CC(=O)[N-]CC(=O)NCO | N | 343.9 |
| CC(=O)NCC(=O)NC[O-] | O | 356.8 |
| CC(=O)N[CH-]C(=O)NCO | C | 357.3 |
| [CH2-]C(=O)NCC(=O)NCO | C | 360.4 |

### CC(=O)NCC(=O)NCOC(C)=O

| ion formed | atom | deprotonation enthalpy (kcal/mol) |
| --- | --- | --- |
| CC(=O)NCC(=O)[N-]COC(C)=O | N | 343.0 |
| CC(=O)[N-]CC(=O)NCOC(C)=O | N | 344.1 |
| [CH2-]C(=O)OCNC(=O)CNC(C)=O | C | 353.8 |
| CC(=O)N[CH-]C(=O)NCOC(C)=O | C | 357.3 |
| [CH2-]C(=O)NCC(=O)NCOC(C)=O | C | 361.6 |